Calculated bond lengths and angles (isolated molecules, atoms numbered as in the SMILES, hydrogens last):

**CS[C@@H]1CCC[C@@H](S(C)(=O)=O)N1**

bond,length (Å)
C1-S2,1.802
S2-C3,1.801
C3-C4,1.523
C4-C5,1.525
C5-C6,1.525
C6-C7,1.531
C7-S8,1.804
S8-C9,1.766
S8=O10,1.436
S8=O11,1.438
C7-N12,1.453
N12-C3,1.469

angle,value (degrees)
C1-S2-C3,99.3
S2-C3-C4,109.4
S2-C3-N12,108.9
C4-C3-N12,113.3
C3-C4-C5,109.6
C4-C5-C6,110.6
C5-C6-C7,112.4
C6-C7-S8,110.4
C6-C7-N12,116.2
S8-C7-N12,109.2
C7-S8-C9,103.2
C7-S8-O10,107.2
C7-S8-O11,109.4
C9-S8-O10,108.5

**CS[C@@H]1CCC[C@H](S(C)(=O)=O)N1**

bond,length (Å)
C1-S2,1.803
S2-C3,1.805
C3-C4,1.521
C4-C5,1.526
C5-C6,1.525
C6-C7,1.519
C7-S8,1.791
S8-C9,1.766
S8=O10,1.437
S8=O11,1.434
C7-N12,1.452
N12-C3,1.462

angle,value (degrees)
C1-S2-C3,101.0
S2-C3-C4,114.2
S2-C3-N12,110.0
C4-C3-N12,109.9
C3-C4-C5,110.4
C4-C5-C6,110.3
C5-C6-C7,109.1
C6-C7-S8,113.0
C6-C7-N12,111.2
S8-C7-N12,108.1
C7-S8-C9,105.1
C7-S8-O10,106.4
C7-S8-O11,107.7
C9-S8-O10,107.6

**C=C/C=C/[C@@H](C=O)CC(C)=O**

bond,length (Å)
C1=C2,1.338
C2-C3,1.453
C3=C4,1.340
C4-C5,1.501
C5-C6,1.517
C6=O7,1.207
C5-C8,1.519
C8-C9,1.517
C9-C10,1.503
C9=O11,1.211

angle,value (degrees)
C1-C2-C3,123.4
C2-C3-C4,123.7
C3-C4-C5,124.3
C4-C5-C6,108.2
C4-C5-C8,112.7
C6-C5-C8,110.1
C5-C6-O7,123.9
C5-C8-C9,112.1
C8-C9-C10,116.4
C8-C9-O11,121.2
C10-C9-O11,122.4